**Enthalpies of homolysis (computed, isolated molecules, 298.15 K, ±0.02 eV)**

CN(C)c1ccnc(S)c1

bond: radicals formed | enthalpy of homolysis (eV)
- C-N: methyl radical, [CH3] + C[N]c1ccnc(S)c1 | 3.265
- C-S: CN(C)c1c[c]ncc1 + sulfanyl radical, [SH] | 3.697
- S-H: CN(C)c1ccnc([S])c1 + hydrogen atom, [H] | 3.738
- C-H: [CH2]N(C)c1ccnc(S)c1 + hydrogen atom, [H] | 3.944
- C-N: C[N]C + Sc1c[c]ccn1 | 4.233
- C-H: CN(C)c1c[c]nc(S)c1 + hydrogen atom, [H] | 4.670
- C-H: CN(C)c1[c]c(S)ncc1 + hydrogen atom, [H] | 4.875
- C-H: CN(C)c1[c]cnc(S)c1 + hydrogen atom, [H] | 4.893

CC(=O)NCC=NCNC(C)=O

- C-N: CC(=O)NCC=[N] + [CH2]NC(C)=O | 3.173
- C-H: CC(=O)N[CH]C=NCNC(C)=O + hydrogen atom, [H] | 3.461
- C-H: CC(=O)N[CH]N=CCNC(C)=O + hydrogen atom, [H] | 3.522
- C-N: [CH2]N=CCNC(C)=O + CC([NH])=O | 3.743
- C-N: CC([NH])=O + [CH2]C=NCNC(C)=O | 3.762
- C-C: [CH2]NC(C)=O + [CH]=NCNC(C)=O | 3.818
- C-C: methyl radical, [CH3] + CC(=O)NCN=CCN[C]=O | 3.842
- C-C: CC(=O)NCC=NCN[C]=O + methyl radical, [CH3] | 3.871
- C-N: CC(=O)NCC=NC[NH] + acetyl radical, C[C]=O | 4.202
- C-N: acetyl radical, C[C]=O + CC(=O)NCN=CC[NH] | 4.239
- C-H: [CH2]C(=O)NCN=CCNC(C)=O + hydrogen atom, [H] | 4.269
- C-H: [CH2]C(=O)NCC=NCNC(C)=O + hydrogen atom, [H] | 4.359
- C-H: CC(=O)NC[C]=NCNC(C)=O + hydrogen atom, [H] | 4.369
- N-H: CC(=O)[N]CC=NCNC(C)=O + hydrogen atom, [H] | 4.731
- N-H: CC(=O)[N]CN=CCNC(C)=O + hydrogen atom, [H] | 4.737

N#CC1CCC(=O)C(S)C1

- C-S: N#CC1C[CH]C(=O)CC1 + sulfanyl radical, [SH] | 2.875
- C-H: N#CC1CCC(=O)[C](S)C1 + hydrogen atom, [H] | 3.478
- S-H: N#CC1CCC(=O)C([S])C1 + hydrogen atom, [H] | 3.827
- C-H: N#C[C]1CCC(=O)C(S)C1 + hydrogen atom, [H] | 3.971
- C-H: N#CC1C[CH]C(=O)C(S)C1 + hydrogen atom, [H] | 4.002
- C-H: N#CC1[CH]C(S)C(=O)CC1 + hydrogen atom, [H] | 4.323
- C-H: N#CC1[CH]CC(=O)C(S)C1 + hydrogen atom, [H] | 4.354
- C-C: [C]#N + O=C1CC[CH]CC1S | 5.165

Nc1ccncc1C1CC1

- N-H: [NH]c1ccncc1C1CC1 + hydrogen atom, [H] | 4.137
- C-H: Nc1ccncc1[C]1CC1 + hydrogen atom, [H] | 4.228
- C-N: amino radical, [NH2] + [c]1ccncc1C1CC1 | 4.595
- C-H: Nc1ccn[c]c1C1CC1 + hydrogen atom, [H] | 4.638
- C-H: Nc1c[c]ncc1C1CC1 + hydrogen atom, [H] | 4.652
- C-H: Nc1ccncc1C1[CH]C1 + hydrogen atom, [H] | 4.726
- C-H: Nc1[c]cncc1C1CC1 + hydrogen atom, [H] | 4.919
- C-C: Nc1[c]cncc1 + [CH]1CC1 | 4.959